**Computed geometry (isolated molecules, Å, at the energy minimum)**

**C=C(/C=C/SC)CC(C)=O, C8H12OS**

22
C=C(/C=C/SC)CC(C)=O
H 2.80 -2.60 -0.82
H 0.62 3.19 -0.80
C -2.66 0.36 1.06
H -2.81 0.11 2.10
H -0.69 -1.01 2.15
H -1.13 3.01 -0.47
C -1.55 -0.04 0.41
C 3.12 -2.18 0.13
H -2.23 0.81 -1.42
C -1.34 0.31 -1.04
H -3.43 0.93 0.57
C -0.52 -0.81 1.09
C -0.16 2.52 -0.44
O 0.71 1.00 -2.04
C 0.59 -1.28 0.50
H 0.79 -1.10 -0.55
C -0.17 1.26 -1.25
H 3.93 -2.78 0.54
H 3.46 -1.16 -0.01
S 1.77 -2.25 1.33
H -1.16 -0.57 -1.65
H 0.04 2.27 0.61

Rotational constants (GHz): 1.542, 0.681, 0.524

**C=C(/C=C/SC)CF, C6H9FS**

17
C=C(/C=C/SC)CF
H 0.80 2.03 -0.69
S 0.64 -1.71 1.88
C 0.06 0.27 -1.66
C 0.28 -0.49 0.69
H 0.38 -1.77 -0.98
H 0.03 -1.65 4.15
C 0.03 -0.06 -2.96
H 0.25 -0.01 3.53
F -1.19 1.89 -0.45
C 0.25 -0.75 -0.63
C -0.07 1.70 -1.26
H -0.19 2.33 -2.14
H -1.24 -0.91 3.15
C -0.17 -0.99 3.31
H 0.16 -1.08 -3.28
H 0.11 0.50 1.07
H -0.12 0.69 -3.73

Rotational constants (GHz): 3.104, 0.826, 0.674

**C=C(/C=C\SC)CF, C6H9FS**

17
C=C(/C=C\SC)CF
H 1.90 -2.57 2.59
H -2.11 0.67 0.17
C 0.93 0.74 -1.55
H 1.60 1.06 -0.75
H -0.84 2.33 -2.83
H -1.16 -0.78 1.70
H 0.17 -2.84 2.31
C -0.50 1.03 -1.19
F 1.30 1.42 -2.69
H -2.27 2.06 -1.68
H 0.71 -1.46 3.30
C 0.94 -2.08 2.44
C -0.53 -0.43 0.89
C -1.08 0.41 -0.01
H 1.08 -0.32 -1.73
C -1.24 1.85 -1.95
S 1.09 -1.08 0.95

Rotational constants (GHz): 3.525, 0.858, 0.696

**C=C(/C=C/SC)Oc1ccccc1, C11H12OS**

25
C=C(/C=C/SC)Oc1ccccc1
H 0.43 -0.58 -4.55
H -1.59 1.01 1.52
C 0.54 -2.22 0.34
H 2.78 0.19 -4.45
C -2.69 1.98 3.83
H 2.38 0.77 -0.21
H -1.71 2.28 4.17
C 0.86 -0.28 -3.61
C 1.97 0.48 -1.17
H 1.16 -2.30 -0.54
C -0.98 -0.98 1.83
C 0.66 0.05 -1.24
H 0.45 -3.07 1.00
H -1.04 -1.86 2.46
C 0.09 -0.34 -2.45
H -3.43 2.18 4.60
O -0.12 0.05 -0.10
H -0.94 -0.67 -2.47
C 2.18 0.14 -3.55
C -1.66 0.13 2.14
H 3.76 0.87 -2.28
S -2.75 0.21 3.50
C 2.74 0.53 -2.33
H -2.96 2.54 2.93
C -0.14 -1.10 0.64

Rotational constants (GHz): 1.918, 0.268, 0.257